# Deprotonation enthalpy by substituent (computed, isolated molecules, 298.15 K, machine-learned potential, ±2 kJ/mol)

substituent: molecule, product, deprotonation enthalpy (kJ/mol)
tert-butyl: CC(C)(C)CC(N)C(=O)O, CC(C)(C)CC(N)C(=O)[O-], 1417
cyano: N#CCC(N)C(=O)O, N#CCC(N)C(=O)[O-], 1376
H: CC(N)C(=O)O, CC(N)C(=O)[O-], 1430
chloro: NC(CCl)C(=O)O, NC(CCl)C(=O)[O-], 1396
4-chlorophenyl: NC(Cc1ccc(Cl)cc1)C(=O)O, NC(Cc1ccc(Cl)cc1)C(=O)[O-], 1402
fluoro: NC(CF)C(=O)O, NC(CF)C(=O)[O-], 1403
methoxy: COCC(N)C(=O)O, COCC(N)C(=O)[O-], 1421